Isomers (calculated, isolated molecules, 298.15 K, from a machine-learned potential, ±0.5 kcal/mol)

C9H15Cl

isomer                       enthalpy above the lowest of these (kcal/mol)
ClC[C@@H]1CC[C@H]1C1CCC1     19.1
Cl[C@@H]1CC[C@@H](C2CCC2)C1  0.0

C4H5NO3

isomer           enthalpy above the lowest of these (kcal/mol)
O=CC/C(C=O)=N\O  48.2
NC(=O)CC(=O)C=O  0.0

C11H14O

isomer                          enthalpy above the lowest of these (kcal/mol)
C#CC/C=C/[C@@H](CC=C)OC=C       92.8
C=CO[C@@H](C#CC)/C=C/C(=C)C     85.3
C=C[C@@H](C=O)C[C@H](C#CC)C=C   74.3
CC#C/C=C(\CC(C)=O)C1CC1         66.7
O=C[C@H]1C=C[C@@H](C2CCC2)C=C1  47.4
c1ccc(CCC[C@@H]2CO2)cc1         29.0
OCc1cccc(C2CCC2)c1              23.5
CC(C)[C@@H]1O[C@H]1c1ccccc1     22.9
C=CCc1cccc(CCO)c1               17.6
C=C(C)c1ccc(CCO)cc1             13.6
Cc1ccc(CCCC=O)cc1               4.5
OCCc1ccc2c(c1)CCC2              0.0

C8H14N4O2Si

isomer                         enthalpy above the lowest of these (kcal/mol)
C[Si](C)(C)c1nc(CO)nnc1/C=N/O  69.9
C[Si](C)(C)C(=O)c1cnnc(NCO)n1  33.2
C[Si](C)(CC(=O)O)NNc1cncnc1    0.0